## Computed geometry (gas phase, Å, at the energy minimum)

### c1ccc(/N=N/[C@@H]2NCC[C@@H]3CC[C@H]3S2)cc1, C13H17N3S

34
c1ccc(/N=N/[C@@H]2NCC[C@@H]3CC[C@H]3S2)cc1 C13H17N3S
C -1.700 -0.030 4.996
C -0.442 -0.539 4.695
C -0.107 -0.822 3.376
C -1.042 -0.617 2.367
N -0.611 -0.920 1.042
N -1.542 -1.057 0.225
C -1.079 -1.243 -1.156
N 0.233 -1.771 -1.228
C 0.983 -1.751 -2.478
C 2.000 -0.606 -2.556
C 1.304 0.725 -2.703
C 1.954 2.096 -2.416
C 0.566 2.577 -1.919
C 0.241 1.095 -1.657
S -1.406 0.443 -1.914
C -2.304 -0.102 2.660
C -2.625 0.191 3.977
H -1.959 0.202 6.019
H 0.279 -0.707 5.483
H 0.868 -1.208 3.114
H -1.808 -1.881 -1.650
H 0.773 -1.447 -0.437
H 1.505 -2.704 -2.583
H 0.277 -1.680 -3.307
H 2.680 -0.782 -3.394
H 2.609 -0.618 -1.646
H 0.816 0.775 -3.680
H 2.412 2.628 -3.245
H 2.662 2.030 -1.589
H 0.517 3.257 -1.073
H -0.026 2.973 -2.744
H 0.576 0.827 -0.651
H -3.004 0.069 1.856
H -3.598 0.600 4.213

Rotational constants (GHz): 0.828, 0.224, 0.218

### c1ccc(/N=N/C2NCCCN2)cc1, C10H14N4

28
c1ccc(/N=N/C2NCCCN2)cc1 C10H14N4
C -1.483 -0.486 -4.342
C -1.202 -1.356 -3.288
C -0.894 -0.860 -2.031
C -0.871 0.520 -1.830
N -0.570 1.140 -0.575
N -0.213 0.351 0.317
C 0.119 1.065 1.568
N -0.567 0.376 2.630
C 0.020 -0.930 2.944
C 1.527 -0.865 3.152
C 2.172 -0.208 1.943
N 1.556 1.106 1.747
C -1.158 1.392 -2.873
C -1.461 0.888 -4.134
H -1.723 -0.881 -5.318
H -1.225 -2.424 -3.452
H -0.677 -1.519 -1.203
H -0.253 2.087 1.496
H -0.540 0.967 3.450
H -0.207 -1.601 2.115
H -0.487 -1.318 3.826
H 1.751 -0.274 4.042
H 1.935 -1.866 3.298
H 2.053 -0.862 1.071
H 3.238 -0.058 2.106
H 1.982 1.598 0.971
H -1.138 2.455 -2.680
H -1.682 1.564 -4.947

Rotational constants (GHz): 1.874, 0.318, 0.304